# Enthalpies of homolysis of NCC1CN(N)CCO1, calculated (isolated molecules, 298.15 K, ±2 kJ/mol)

| bond | radicals formed | enthalpy of homolysis (kJ/mol) |
| --- | --- | --- |
| C-N | [NH2] (amino radical) + [CH2]C1CN(N)CCO1 | 364.6 |
| C-C | [CH2]N + NN1C[CH]OCC1 | 344.4 |
| N-N | NCC1C[N]CCO1 + [NH2] (amino radical) | 266.6 |
| N-H | [NH]CC1CN(N)CCO1 + [H] (hydrogen atom) | 418.9 |
| C-H | N[CH]C1CN(N)CCO1 + [H] (hydrogen atom) | 387.2 |
| C-H | NC[C]1CN(N)CCO1 + [H] (hydrogen atom) | 403.0 |
| C-H | NCC1[CH]N(N)CCO1 + [H] (hydrogen atom) | 392.0 |
| N-H | [NH]N1CCOC(CN)C1 + [H] (hydrogen atom) | 343.3 |
| C-H | NCC1CN(N)[CH]CO1 + [H] (hydrogen atom) | 392.8 |
| C-H | NCC1CN(N)C[CH]O1 + [H] (hydrogen atom) | 411.7 |